Vibrations (computed, gas phase, harmonic):

O=S(=O)(N[C@H]1CCNC1)[C@@H]1C[C@@H]2CC[C@@H]2C1, C11H20N2O2S

Harmonic vibrations (cm^-1): 28, 42, 48, 64, 70, 132, 157, 167, 202, 279, 290, 308, 315, 359, 385, 423, 452, 487, 541, 587, 622, 628, 635, 668, 718, 771, 802, 827, 842, 865, 877, 895, 917, 926, 932, 940, 956, 958, 980, 997, 1020, 1026, 1035, 1044, 1087, 1103, 1106, 1112, 1127, 1140, 1166, 1194, 1206, 1214, 1231, 1233, 1245, 1254, 1256, 1267, 1272, 1278, 1283, 1301, 1304, 1318, 1325, 1333, 1340, 1352, 1363, 1381, 1396, 1435, 1460, 1484, 1492, 1496, 1499, 1509, 1514, 1533, 2960, 2979, 3040, 3057, 3058, 3062, 3064, 3076, 3078, 3094, 3100, 3112, 3122, 3125, 3126, 3128, 3132, 3138, 3532, 3553
Zero-point energy: 197.8 kcal/mol
Entropy at 298.15 K (vibrations below 60 cm^-1 counted as 60): 518.7 J/(mol K)
Rotational constants (GHz): 0.767, 0.328, 0.268

O=S(=O)(N[C@H]1CCNC1)[C@H]1C[C@@H]2SCCC[C@H]2N1, C11H21N3O2S2

Harmonic vibrations (cm^-1): 8, 34, 39, 56, 62, 92, 149, 171, 191, 220, 239, 262, 275, 314, 320, 328, 361, 371, 415, 425, 451, 495, 524, 549, 593, 606, 623, 683, 685, 713, 754, 814, 824, 840, 859, 880, 888, 890, 919, 930, 939, 953, 960, 976, 984, 1020, 1030, 1041, 1053, 1077, 1092, 1106, 1114, 1119, 1141, 1152, 1162, 1182, 1202, 1217, 1222, 1228, 1234, 1257, 1269, 1275, 1289, 1298, 1306, 1313, 1320, 1322, 1332, 1351, 1352, 1371, 1380, 1384, 1398, 1418, 1435, 1444, 1458, 1470, 1485, 1497, 1498, 1499, 1511, 1532, 2960, 2963, 2977, 3030, 3035, 3041, 3054, 3064, 3075, 3077, 3079, 3085, 3100, 3111, 3115, 3129, 3131, 3147, 3513, 3553, 3574
Zero-point energy: 210.6 kcal/mol
Entropy at 298.15 K (vibrations below 60 cm^-1 counted as 60): 558.9 J/(mol K)
Rotational constants (GHz): 0.843, 0.168, 0.155

O=S(=O)(N[C@H]1CCNC1)[C@H]1C[C@@H]2SCCC[C@@H]2N1, C11H21N3O2S2

Harmonic vibrations (cm^-1): 28, 29, 40, 56, 78, 101, 130, 149, 167, 226, 247, 259, 290, 305, 319, 338, 354, 396, 399, 444, 477, 521, 536, 580, 604, 622, 646, 661, 691, 701, 738, 787, 821, 842, 853, 858, 871, 903, 915, 918, 943, 952, 957, 971, 978, 1000, 1030, 1043, 1052, 1059, 1083, 1102, 1107, 1117, 1131, 1154, 1175, 1192, 1197, 1214, 1225, 1234, 1235, 1248, 1265, 1277, 1285, 1301, 1316, 1317, 1332, 1337, 1340, 1352, 1377, 1380, 1388, 1400, 1405, 1408, 1437, 1453, 1469, 1476, 1487, 1488, 1493, 1499, 1509, 1527, 2953, 2967, 3032, 3033, 3037, 3043, 3050, 3064, 3069, 3075, 3080, 3088, 3101, 3103, 3108, 3124, 3128, 3138, 3516, 3551, 3563
Zero-point energy: 210.8 kcal/mol
Entropy at 298.15 K (vibrations below 60 cm^-1 counted as 60): 557.5 J/(mol K)
Rotational constants (GHz): 0.729, 0.182, 0.167

O=S(=O)(N[C@H]1CCN[C@H]2CCCO[C@H]2C1)c1cccnc1, C14H21N3O3S

Harmonic vibrations (cm^-1): 23, 29, 44, 56, 87, 108, 136, 163, 185, 199, 215, 243, 271, 292, 315, 323, 346, 376, 380, 400, 420, 447, 465, 481, 490, 532, 536, 573, 592, 605, 623, 634, 720, 728, 752, 766, 789, 816, 818, 874, 879, 899, 906, 945, 954, 960, 987, 987, 1000, 1013, 1038, 1040, 1052, 1065, 1080, 1091, 1099, 1122, 1124, 1134, 1138, 1143, 1174, 1187, 1204, 1214, 1220, 1247, 1260, 1264, 1274, 1291, 1297, 1312, 1338, 1350, 1355, 1363, 1366, 1368, 1382, 1393, 1397, 1403, 1413, 1418, 1424, 1445, 1466, 1479, 1487, 1493, 1496, 1501, 1501, 1510, 1516, 1617, 1622, 2946, 2955, 3031, 3035, 3040, 3043, 3045, 3049, 3054, 3084, 3086, 3093, 3097, 3103, 3117, 3182, 3192, 3199, 3216, 3530, 3565
Zero-point energy: 223.3 kcal/mol
Entropy at 298.15 K (vibrations below 60 cm^-1 counted as 60): 575.2 J/(mol K)
Rotational constants (GHz): 0.450, 0.216, 0.168